**Isomers of C11H15ClN6O2 (calculated, isolated molecules, 298.15 K, from a machine-learned potential, ±0.3 kcal/mol)**

{"isomer": "N[C@H]1CO[C@@]2(C(=O)Nc3ccc(Cl)nn3)NCN[C@@H]2C1", "enthalpy_above_the_lowest_of_these_kcal_per_mol": 11.4}
{"isomer": "N[C@H]1CO[C@]2(C(=O)Nc3ccc(Cl)nn3)NCN[C@H]2C1", "enthalpy_above_the_lowest_of_these_kcal_per_mol": 9.0}
{"isomer": "N[C@H]1CO[C@]2(C(=O)Nc3ccc(Cl)nn3)NCN[C@@H]2C1", "enthalpy_above_the_lowest_of_these_kcal_per_mol": 1.9}
{"isomer": "N[C@H]1CO[C@@]2(C(=O)Nc3ccc(Cl)nn3)NCN[C@H]2C1", "enthalpy_above_the_lowest_of_these_kcal_per_mol": 0.0}